**Enthalpies of homolysis, computed (gas phase, 298.15 K, machine-learned potential, ±2 kJ/mol)**

CSc1cccc(NCC2CC2)c1

{"bond": "C-S", "radicals_formed": "methyl radical ([CH3]) + [S]c1cccc(NCC2CC2)c1", "enthalpy_of_homolysis_kj_per_mol": 275}
{"bond": "C-S", "radicals_formed": "C[S] + [c]1cccc(NCC2CC2)c1", "enthalpy_of_homolysis_kj_per_mol": 357}
{"bond": "C-N", "radicals_formed": "CSc1c[c]ccc1 + [NH]CC1CC1", "enthalpy_of_homolysis_kj_per_mol": 419}
{"bond": "C-N", "radicals_formed": "CSc1cccc([NH])c1 + [CH2]C1CC1", "enthalpy_of_homolysis_kj_per_mol": 293}
{"bond": "C-C", "radicals_formed": "[CH2]Nc1cccc(SC)c1 + [CH]1CC1", "enthalpy_of_homolysis_kj_per_mol": 375}
{"bond": "C-H", "radicals_formed": "[CH2]Sc1cccc(NCC2CC2)c1 + hydrogen atom ([H])", "enthalpy_of_homolysis_kj_per_mol": 388}
{"bond": "C-H", "radicals_formed": "CSc1[c]ccc(NCC2CC2)c1 + hydrogen atom ([H])", "enthalpy_of_homolysis_kj_per_mol": 469}
{"bond": "C-H", "radicals_formed": "CSc1c[c]cc(NCC2CC2)c1 + hydrogen atom ([H])", "enthalpy_of_homolysis_kj_per_mol": 469}
{"bond": "C-H", "radicals_formed": "CSc1cc[c]c(NCC2CC2)c1 + hydrogen atom ([H])", "enthalpy_of_homolysis_kj_per_mol": 472}
{"bond": "N-H", "radicals_formed": "CSc1cccc([N]CC2CC2)c1 + hydrogen atom ([H])", "enthalpy_of_homolysis_kj_per_mol": 370}
{"bond": "C-H", "radicals_formed": "CSc1cccc(N[CH]C2CC2)c1 + hydrogen atom ([H])", "enthalpy_of_homolysis_kj_per_mol": 378}
{"bond": "C-H", "radicals_formed": "CSc1cccc(NC[C]2CC2)c1 + hydrogen atom ([H])", "enthalpy_of_homolysis_kj_per_mol": 449}
{"bond": "C-H", "radicals_formed": "CSc1cccc(NCC2[CH]C2)c1 + hydrogen atom ([H])", "enthalpy_of_homolysis_kj_per_mol": 456}
{"bond": "C-H", "radicals_formed": "CSc1[c]c(NCC2CC2)ccc1 + hydrogen atom ([H])", "enthalpy_of_homolysis_kj_per_mol": 465}

CSc1cccc(NCCN)c1

{"bond": "C-S", "radicals_formed": "methyl radical ([CH3]) + NCCNc1cccc([S])c1", "enthalpy_of_homolysis_kj_per_mol": 277}
{"bond": "C-S", "radicals_formed": "C[S] + NCCNc1c[c]ccc1", "enthalpy_of_homolysis_kj_per_mol": 360}
{"bond": "C-N", "radicals_formed": "CSc1c[c]ccc1 + [NH]CCN", "enthalpy_of_homolysis_kj_per_mol": 423}
{"bond": "C-N", "radicals_formed": "CSc1cccc([NH])c1 + [CH2]CN", "enthalpy_of_homolysis_kj_per_mol": 314}
{"bond": "C-C", "radicals_formed": "[CH2]Nc1cccc(SC)c1 + [CH2]N", "enthalpy_of_homolysis_kj_per_mol": 315}
{"bond": "C-N", "radicals_formed": "[CH2]CNc1cccc(SC)c1 + amino radical ([NH2])", "enthalpy_of_homolysis_kj_per_mol": 366}
{"bond": "C-H", "radicals_formed": "[CH2]Sc1cccc(NCCN)c1 + hydrogen atom ([H])", "enthalpy_of_homolysis_kj_per_mol": 391}
{"bond": "C-H", "radicals_formed": "CSc1[c]ccc(NCCN)c1 + hydrogen atom ([H])", "enthalpy_of_homolysis_kj_per_mol": 472}
{"bond": "C-H", "radicals_formed": "CSc1c[c]cc(NCCN)c1 + hydrogen atom ([H])", "enthalpy_of_homolysis_kj_per_mol": 468}
{"bond": "C-H", "radicals_formed": "CSc1cc[c]c(NCCN)c1 + hydrogen atom ([H])", "enthalpy_of_homolysis_kj_per_mol": 473}
{"bond": "N-H", "radicals_formed": "CSc1cccc([N]CCN)c1 + hydrogen atom ([H])", "enthalpy_of_homolysis_kj_per_mol": 371}
{"bond": "C-H", "radicals_formed": "CSc1cccc(N[CH]CN)c1 + hydrogen atom ([H])", "enthalpy_of_homolysis_kj_per_mol": 380}
{"bond": "C-H", "radicals_formed": "CSc1cccc(NC[CH]N)c1 + hydrogen atom ([H])", "enthalpy_of_homolysis_kj_per_mol": 391}
{"bond": "N-H", "radicals_formed": "CSc1cccc(NCC[NH])c1 + hydrogen atom ([H])", "enthalpy_of_homolysis_kj_per_mol": 419}
{"bond": "C-H", "radicals_formed": "CSc1[c]c(NCCN)ccc1 + hydrogen atom ([H])", "enthalpy_of_homolysis_kj_per_mol": 468}